Computed isomers (isolated molecules, 298.15 K, ±0.2 kcal/mol)

C9H8ClNO2

isomer                          ΔH relative to the lowest isomer listed (kcal/mol)
O=[N+]([O-])/C=C/c1cccc(CCl)c1  0.0
O=[N+]([O-])/C=C\c1cccc(CCl)c1  5.2

C15H19P

isomer                         ΔH relative to the lowest isomer listed (kcal/mol)
Cc1ccc(/C=C/C=C/C=C/P(C)C)cc1  0.0
Cc1ccc(/C=C/C=C/C=C\P(C)C)cc1  0.7
Cc1ccc(/C=C/C=C\C=C\P(C)C)cc1  1.3
Cc1ccc(/C=C/C=C\C=C/P(C)C)cc1  2.5

C9H18ClN3OS

isomer                                    ΔH relative to the lowest isomer listed (kcal/mol)
CN[C@@]1(SC)C[C@@](Cl)(NC(C)=O)C[C@@H]1N  0.0
CN[C@@]1(SC)C[C@](Cl)(NC(C)=O)C[C@H]1N    0.3
CN[C@@]1(SC)C[C@@](Cl)(NC(C)=O)C[C@H]1N   0.4
CN[C@@]1(SC)C[C@](Cl)(NC(C)=O)C[C@@H]1N   0.9

C7H9BrO3

isomer                 ΔH relative to the lowest isomer listed (kcal/mol)
COC(=O)C/C=C/C(=O)CBr  0.0
COC(=O)C/C=C\C(=O)CBr  0.3